Computed proton affinities of O=CCC=CCC(F)(F)F (isolated molecules, 298.15 K, from a machine-learned potential, ±2 kJ/mol)

{"ion_formed": "[OH+]=CCC=CCC(F)(F)F", "atom": "O", "proton_affinity_kj_per_mol": 799.8}